Conformers, calculated (isolated molecules, atoms numbered as in the SMILES, hydrogens last, from a machine-learned potential, ±0.1 kcal/mol)

NC(=O)[C@@H]1C[C@@H](S[C@H](OC(F)(F)F)C2CCCC2)SN1

conformer,shape,ΔE (kcal/mol)
1,H21-N1-C2-O3 6°; N1-C2-C4-C5 146°; C5-C6-S7-C8 173°; C6-S7-C8-O9 -151°; S7-C8-O9-C10 97°,0.00
2,H21-N1-C2-O3 173°; N1-C2-C4-C5 141°; C5-C6-S7-C8 -60°; C6-S7-C8-O9 -79°; S7-C8-O9-C10 113°,2.01
3,H21-N1-C2-O3 169°; N1-C2-C4-C5 -107°; C5-C6-S7-C8 -79°; C6-S7-C8-O9 -67°; S7-C8-O9-C10 134°,2.27
4,H21-N1-C2-O3 -5°; N1-C2-C4-C5 151°; C5-C6-S7-C8 -161°; C6-S7-C8-O9 60°; S7-C8-O9-C10 99°,2.74
5,H21-N1-C2-O3 10°; N1-C2-C4-C5 153°; C5-C6-S7-C8 -117°; C6-S7-C8-O9 48°; S7-C8-O9-C10 91°,2.89

NC(=O)[C@@H]1C[C@H](S[C@H](OC(F)(F)F)C2CCCC2)SN1

conformer,shape,ΔE (kcal/mol)
1,H21-N1-C2-O3 171°; N1-C2-C4-C5 143°; C5-C6-S7-C8 179°; C6-S7-C8-O9 72°; S7-C8-O9-C10 96°,0.00
2,H21-N1-C2-O3 -176°; N1-C2-C4-C5 151°; C5-C6-S7-C8 170°; C6-S7-C8-O9 66°; S7-C8-O9-C10 95°,1.08
3,H21-N1-C2-O3 167°; N1-C2-C4-C5 153°; C5-C6-S7-C8 120°; C6-S7-C8-O9 -92°; S7-C8-O9-C10 92°,1.17
4,H21-N1-C2-O3 4°; N1-C2-C4-C5 -103°; C5-C6-S7-C8 85°; C6-S7-C8-O9 -62°; S7-C8-O9-C10 125°,1.79
5,H21-N1-C2-O3 -172°; N1-C2-C4-C5 147°; C5-C6-S7-C8 85°; C6-S7-C8-O9 -64°; S7-C8-O9-C10 121°,1.96

C=C[C@@H](S/C=C/C#CC)C(C)(C)C

conformer,shape,ΔE (kcal/mol)
1,C1-C2-C3-S4 113°; C2-C3-S4-C5 -66°; C3-S4-C5-C6 -150°; C2-C3-C10-C11 -65°,0.00
2,C1-C2-C3-S4 113°; C2-C3-S4-C5 -68°; C3-S4-C5-C6 -150°; C2-C3-C10-C11 56°,0.00
3,C1-C2-C3-S4 123°; C2-C3-S4-C5 -145°; C3-S4-C5-C6 -155°; C2-C3-C10-C11 -179°,1.64
4,C1-C2-C3-S4 -15°; C2-C3-S4-C5 -69°; C3-S4-C5-C6 -173°; C2-C3-C10-C11 51°,1.87
5,C1-C2-C3-S4 119°; C2-C3-S4-C5 -130°; C3-S4-C5-C6 147°; C2-C3-C10-C11 177°,2.09

C=C[C@@H](S/C=C\C#CC)C(C)(C)C

conformer,shape,ΔE (kcal/mol)
1,C1-C2-C3-S4 116°; C2-C3-S4-C5 -66°; C3-S4-C5-C6 -172°; C2-C3-C10-C11 56°,0.00
2,C1-C2-C3-S4 116°; C2-C3-S4-C5 -66°; C3-S4-C5-C6 -177°; C2-C3-C10-C11 -63°,0.00
3,C1-C2-C3-S4 112°; C2-C3-S4-C5 -64°; C3-S4-C5-C6 -43°; C2-C3-C10-C11 -63°,1.52
4,C1-C2-C3-S4 122°; C2-C3-S4-C5 -142°; C3-S4-C5-C6 -172°; C2-C3-C10-C11 -59°,1.65
5,C1-C2-C3-S4 102°; C2-C3-S4-C5 48°; C3-S4-C5-C6 173°; C2-C3-C10-C11 52°,2.46